Computed proton affinities (gas phase, 298.15 K, machine-learned potential, ±0.02 eV):

CS(=O)(=O)C1CCC(=O)C(C(N)=O)C1:

ion formed	atom	proton affinity (eV)
CS(=O)(=O)C1CCC(=O)C(C(N)=[OH+])C1	O	9.315

CS(=O)(=O)C1CCC(=O)C(C=O)C1:

ion formed	atom	proton affinity (eV)
CS(=O)(=O)C1CCC(=[OH+])C(C=O)C1	O	8.961
CS(=O)(=[OH+])C1CCC(=O)C(C=O)C1	O	8.770

CS(=O)(=O)C1CCC(=O)C(CN)C1:

ion formed	atom	proton affinity (eV)
CS(=O)(=O)C1CCC(=O)C(C[NH3+])C1	N	10.046